Calculated reaction thermochemistry (gas phase, 298.15 K, ±0.8 kcal/mol)

{"reaction": "CSc1ccc(N)nc1 + chlorine, ClCl ⇌ CSc1cnc(N)cc1Cl + hydrogen chloride, Cl", "heat_of_reaction_kcal_per_mol": -29.1, "delta_g_kcal_per_mol": -28.3, "log10_k": 20.7}
{"reaction": "CSc1ccc(N)nc1 + chlorine, ClCl ⇌ Nc1ccc(SCCl)cn1 + hydrogen chloride, Cl", "heat_of_reaction_kcal_per_mol": -27.5, "delta_g_kcal_per_mol": -26.6, "log10_k": 19.5}
{"reaction": "CSc1ccc(N)nc1 + chlorine, ClCl ⇌ CSc1ccc(N)nc1Cl + hydrogen chloride, Cl", "heat_of_reaction_kcal_per_mol": -30.3, "delta_g_kcal_per_mol": -29.4, "log10_k": 21.6}
{"reaction": "CSc1ccc(N)nc1 + hydrogen peroxide, OO ⇌ CS(=O)c1ccc(N)nc1 + water, O", "heat_of_reaction_kcal_per_mol": -50.9, "delta_g_kcal_per_mol": -49.2, "log10_k": 36.0}
{"reaction": "CSc1ccc(NC(C)=O)cn1 + chlorine, ClCl ⇌ CC(=O)Nc1ccc(SCCl)nc1 + hydrogen chloride, Cl", "heat_of_reaction_kcal_per_mol": -26.3, "delta_g_kcal_per_mol": -25.4, "log10_k": 18.6}
{"reaction": "CSc1ccc(NC(C)=O)cn1 + nitric acid, O[N+](=O)[O-] ⇌ CSc1ccc(NC(C)=O)c([N+](=O)[O-])n1 + water, O", "heat_of_reaction_kcal_per_mol": -30.5, "delta_g_kcal_per_mol": -28.5, "log10_k": 20.9}
{"reaction": "CSc1ccc(NC(C)=O)cn1 + nitric acid, O[N+](=O)[O-] ⇌ CSc1cc([N+](=O)[O-])c(NC(C)=O)cn1 + water, O", "heat_of_reaction_kcal_per_mol": -27.2, "delta_g_kcal_per_mol": -25.5, "log10_k": 18.7}
{"reaction": "CSc1ccc(NC(C)=O)cn1 + hydrogen peroxide, OO ⇌ CC(=O)Nc1ccc(S(C)=O)nc1 + water, O", "heat_of_reaction_kcal_per_mol": -49.4, "delta_g_kcal_per_mol": -47.8, "log10_k": 35.0}
{"reaction": "CSc1ccc(OC(C)=O)cn1 + chlorine, ClCl ⇌ CSc1ccc(OC(C)=O)c(Cl)n1 + hydrogen chloride, Cl", "heat_of_reaction_kcal_per_mol": -30.2, "delta_g_kcal_per_mol": -29.5, "log10_k": 21.6}
{"reaction": "CSc1ccc(OC(C)=O)cn1 + hydrogen peroxide, OO ⇌ CC(=O)Oc1ccc(S(C)=O)nc1 + water, O", "heat_of_reaction_kcal_per_mol": -49.1, "delta_g_kcal_per_mol": -47.6, "log10_k": 34.9}
{"reaction": "CSc1ccc(OC(C)=O)cn1 + chlorine, ClCl ⇌ CC(=O)Oc1ccc(SCCl)nc1 + hydrogen chloride, Cl", "heat_of_reaction_kcal_per_mol": -26.0, "delta_g_kcal_per_mol": -25.1, "log10_k": 18.4}
{"reaction": "CSc1ccc(OC(C)=O)cn1 + chlorine, ClCl ⇌ CSc1ccc(OC(=O)CCl)cn1 + hydrogen chloride, Cl", "heat_of_reaction_kcal_per_mol": -22.5, "delta_g_kcal_per_mol": -21.5, "log10_k": 15.7}
{"reaction": "CSc1ccc(OC(C)=O)nc1 + chlorine, ClCl ⇌ CSc1cnc(OC(C)=O)c(Cl)c1 + hydrogen chloride, Cl", "heat_of_reaction_kcal_per_mol": -27.5, "delta_g_kcal_per_mol": -26.9, "log10_k": 19.7}
{"reaction": "CSc1ccc(OC(C)=O)nc1 + chlorine, ClCl ⇌ CC(=O)Oc1ccc(SCCl)cn1 + hydrogen chloride, Cl", "heat_of_reaction_kcal_per_mol": -26.8, "delta_g_kcal_per_mol": -26.2, "log10_k": 19.2}
{"reaction": "CSc1ccc(OC(C)=O)nc1 + chlorine, ClCl ⇌ CSc1ccc(OC(C)=O)nc1Cl + hydrogen chloride, Cl", "heat_of_reaction_kcal_per_mol": -29.1, "delta_g_kcal_per_mol": -28.6, "log10_k": 20.9}
{"reaction": "CSc1ccc(OC(C)=O)nc1 + chlorine, ClCl ⇌ CSc1ccc(OC(=O)CCl)nc1 + hydrogen chloride, Cl", "heat_of_reaction_kcal_per_mol": -22.0, "delta_g_kcal_per_mol": -21.3, "log10_k": 15.6}
{"reaction": "CSc1ccc(SC)nc1 + chlorine, ClCl ⇌ CSc1cc(Cl)c(SC)cn1 + hydrogen chloride, Cl", "heat_of_reaction_kcal_per_mol": -28.8, "delta_g_kcal_per_mol": -28.0, "log10_k": 20.5}
{"reaction": "CSc1ccc(SC)nc1 + nitric acid, O[N+](=O)[O-] ⇌ CSc1cnc(SC)c([N+](=O)[O-])c1 + water, O", "heat_of_reaction_kcal_per_mol": -26.8, "delta_g_kcal_per_mol": -24.3, "log10_k": 17.8}
{"reaction": "CSc1ccc(SC)nc1 + chlorine, ClCl ⇌ CSc1ccc(SCCl)cn1 + hydrogen chloride, Cl", "heat_of_reaction_kcal_per_mol": -27.5, "delta_g_kcal_per_mol": -26.5, "log10_k": 19.4}
{"reaction": "CSc1ccc(SC)nc1 + chlorine, ClCl ⇌ CSc1cnc(SC)c(Cl)c1 + hydrogen chloride, Cl", "heat_of_reaction_kcal_per_mol": -28.5, "delta_g_kcal_per_mol": -27.4, "log10_k": 20.1}
{"reaction": "CSc1ccc([N+](=O)[O-])nc1 + nitric acid, O[N+](=O)[O-] ⇌ CSc1ccc([N+](=O)[O-])nc1[N+](=O)[O-] + water, O", "heat_of_reaction_kcal_per_mol": -21.5, "delta_g_kcal_per_mol": -20.4, "log10_k": 15.0}
{"reaction": "CSc1ccc([N+](=O)[O-])nc1 + nitric acid, O[N+](=O)[O-] ⇌ CSc1cnc([N+](=O)[O-])cc1[N+](=O)[O-] + water, O", "heat_of_reaction_kcal_per_mol": -20.2, "delta_g_kcal_per_mol": -19.0, "log10_k": 13.9}
{"reaction": "CSc1ccc([N+](=O)[O-])nc1 + chlorine, ClCl ⇌ CSc1ccc([N+](=O)[O-])nc1Cl + hydrogen chloride, Cl", "heat_of_reaction_kcal_per_mol": -27.1, "delta_g_kcal_per_mol": -26.6, "log10_k": 19.5}
{"reaction": "CSc1ccc([N+](=O)[O-])nc1 + hydrogen peroxide, OO ⇌ CS(=O)c1ccc([N+](=O)[O-])nc1 + water, O", "heat_of_reaction_kcal_per_mol": -48.2, "delta_g_kcal_per_mol": -46.9, "log10_k": 34.4}
{"reaction": "Cc1ccc(-c2ccccc2)nc1 + chlorine, ClCl ⇌ Cc1ccc(-c2ccccc2Cl)nc1 + hydrogen chloride, Cl", "heat_of_reaction_kcal_per_mol": -27.2, "delta_g_kcal_per_mol": -26.6, "log10_k": 19.5}
{"reaction": "Cc1ccc(-c2ccccc2)nc1 + chlorine, ClCl ⇌ Cc1ccc(-c2ccc(Cl)cc2)nc1 + hydrogen chloride, Cl", "heat_of_reaction_kcal_per_mol": -29.7, "delta_g_kcal_per_mol": -29.1, "log10_k": 21.3}
{"reaction": "Cc1ccc(-c2ccccc2)nc1 + nitric acid, O[N+](=O)[O-] ⇌ Cc1ccc(-c2cccc([N+](=O)[O-])c2)nc1 + water, O", "heat_of_reaction_kcal_per_mol": -31.2, "delta_g_kcal_per_mol": -29.6, "log10_k": 21.7}
{"reaction": "Cc1ccc(-c2ccccc2)nc1 + chlorine, ClCl ⇌ ClCc1ccc(-c2ccccc2)nc1 + hydrogen chloride, Cl", "heat_of_reaction_kcal_per_mol": -26.8, "delta_g_kcal_per_mol": -25.7, "log10_k": 18.8}